Bond lengths and angles, calculated (gas phase, atoms numbered as in the SMILES, hydrogens last):

**Nc1cc(Cl)cc(C2CC2)c1**

bond	length (Å)
N1-C2	1.395
C2:C3	1.396
C3:C4	1.384
C4-Cl5	1.734
C4:C6	1.387
C6:C7	1.395
C7-C8	1.483
C8-C9	1.509
C9-C10	1.497
C7:C11	1.394
C11:C2	1.394
C10-C8	1.507
N1-H12	1.006
N1-H13	1.006
C3-H14	1.081
C6-H15	1.080
C8-H16	1.081
C9-H17	1.079
C9-H18	1.080
C10-H19	1.080
C10-H20	1.079
C11-H21	1.083

angle	value (degrees)
N1-C2-C3	119.9
N1-C2-C11	120.4
C3-C2-C11	119.6
C2-C3-C4	118.7
C3-C4-Cl5	118.7
C3-C4-C6	122.3
Cl5-C4-C6	119.0
C4-C6-C7	119.0
C6-C7-C8	118.9
C6-C7-C11	119.3
C8-C7-C11	121.8
C7-C8-C9	120.2
C7-C8-C10	121.0
C9-C8-C10	59.5

**O=C(CCO)NCc1ccc(F)cc1**

bond	length (Å)
O1=C2	1.227
C2-C3	1.513
C3-C4	1.522
C4-O5	1.409
C2-N6	1.353
N6-C7	1.454
C7-C8	1.507
C8:C9	1.397
C9:C10	1.388
C10:C11	1.385
C11-F12	1.343
C11:C13	1.381
C13:C14	1.392
C14:C8	1.391
C3-H15	1.092
C3-H16	1.092
C4-H17	1.095
C4-H18	1.088
O5-H19	0.965
N6-H20	1.004
C7-H21	1.088
C7-H22	1.089
C9-H23	1.082
C10-H24	1.080
C13-H25	1.080
C14-H26	1.082

angle	value (degrees)
O1-C2-C3	122.1
O1-C2-N6	122.1
C3-C2-N6	115.8
C2-C3-C4	111.3
C3-C4-O5	112.0
C2-N6-C7	122.2
N6-C7-C8	113.0
C7-C8-C9	120.1
C7-C8-C14	120.8
C9-C8-C14	119.1
C8-C9-C10	120.7
C9-C10-C11	118.6
C10-C11-F12	118.8
C10-C11-C13	122.4

**CC(=O)O[C@@H](Br)Cc1ccc(Cl)cc1**

bond	length (Å)
C1-C2	1.495
C2=O3	1.198
C2-O4	1.367
O4-C5	1.402
C5-Br6	1.958
C5-C7	1.514
C7-C8	1.506
C8:C9	1.394
C9:C10	1.390
C10:C11	1.388
C11-Cl12	1.731
C11:C13	1.388
C13:C14	1.390
C14:C8	1.393
C1-H15	1.088
C1-H16	1.084
C1-H17	1.088
C5-H18	1.085
C7-H19	1.090
C7-H20	1.089
C9-H21	1.083
C10-H22	1.080
C13-H23	1.080
C14-H24	1.082

angle	value (degrees)
C1-C2-O3	126.7
C1-C2-O4	110.1
O3-C2-O4	123.2
C2-O4-C5	116.2
O4-C5-Br6	109.3
O4-C5-C7	108.5
Br6-C5-C7	110.1
C5-C7-C8	110.4
C7-C8-C9	120.3
C7-C8-C14	121.0
C9-C8-C14	118.7
C8-C9-C10	121.1
C9-C10-C11	119.0
C10-C11-Cl12	119.5

**N#CCC[C@@H](F)c1ccc(N)cc1**

bond	length (Å)
N1#C2	1.156
C2-C3	1.464
C3-C4	1.529
C4-C5	1.521
C5-F6	1.395
C5-C7	1.498
C7:C8	1.392
C8:C9	1.389
C9:C10	1.395
C10-N11	1.393
C10:C12	1.399
C12:C13	1.386
C13:C7	1.395
C3-H14	1.089
C3-H15	1.090
C4-H16	1.090
C4-H17	1.090
C5-H18	1.091
C8-H19	1.083
C9-H20	1.082
N11-H21	1.006
N11-H22	1.006
C12-H23	1.082
C13-H24	1.082

angle	value (degrees)
N1-C2-C3	177.9
C2-C3-C4	111.9
C3-C4-C5	112.7
C4-C5-F6	106.5
C4-C5-C7	113.3
F6-C5-C7	109.9
C5-C7-C8	120.6
C5-C7-C13	120.7
C8-C7-C13	118.6
C7-C8-C9	120.9
C8-C9-C10	120.4
C9-C10-N11	120.7
C9-C10-C12	118.8
N11-C10-C12	120.5

**CC(C)c1ccc(N)cc1[Si](C)(C)CS(=O)(=O)Nc1nocc1F**

bond	length (Å)
C1-C2	1.525
C2-C3	1.531
C2-C4	1.515
C4:C5	1.395
C5:C6	1.389
C6:C7	1.393
C7-N8	1.394
C7:C9	1.397
C9:C10	1.402
C10-Si11	1.882
Si11-C12	1.869
Si11-C13	1.862
Si11-C14	1.903
C14-S15	1.762
S15=O16	1.429
S15=O17	1.421
S15-N18	1.656
N18-C19	1.381
C19:N20	1.310
N20:O21	1.396
O21:C22	1.344
C22:C23	1.348
C23-F24	1.324
C10:C4	1.411
C23:C19	1.421
C1-H25	1.088
C1-H26	1.090
C1-H27	1.090
C2-H28	1.092
C3-H29	1.088
C3-H30	1.091
C3-H31	1.091
C5-H32	1.081
C6-H33	1.083
N8-H34	1.006
N8-H35	1.006
C9-H36	1.083
C12-H37	1.092
C12-H38	1.091
C12-H39	1.088
C13-H40	1.092
C13-H41	1.091
C13-H42	1.087
C14-H43	1.093
C14-H44	1.094
N18-H45	1.012
C22-H46	1.074

angle	value (degrees)
C1-C2-C3	109.7
C1-C2-C4	114.2
C3-C2-C4	110.0
C2-C4-C5	120.2
C2-C4-C10	121.4
C5-C4-C10	118.3
C4-C5-C6	122.2
C5-C6-C7	120.1
C6-C7-N8	121.0
C6-C7-C9	118.1
N8-C7-C9	120.7
C7-C9-C10	122.4
C9-C10-Si11	115.2
C9-C10-C4	118.9

**C#C[C@@H]1C[C@@H](O[C@@H](C)O)C[C@@H](Cl)[C@H](Br)O1**

bond	length (Å)
C1#C2	1.204
C2-C3	1.461
C3-C4	1.524
C4-C5	1.524
C5-O6	1.424
O6-C7	1.412
C7-C8	1.508
C7-O9	1.400
C5-C10	1.534
C10-C11	1.531
C11-Cl12	1.799
C11-C13	1.522
C13-Br14	1.950
C13-O15	1.390
O15-C3	1.434
C1-H16	1.062
C3-H17	1.093
C4-H18	1.091
C4-H19	1.091
C5-H20	1.094
C7-H21	1.094
C8-H22	1.090
C8-H23	1.087
C8-H24	1.088
O9-H25	0.965
C10-H26	1.088
C10-H27	1.091
C11-H28	1.087
C13-H29	1.087

angle	value (degrees)
C1-C2-C3	178.0
C2-C3-C4	111.0
C2-C3-O15	107.9
C4-C3-O15	110.8
C3-C4-C5	113.9
C4-C5-O6	107.8
C4-C5-C10	113.6
O6-C5-C10	112.1
C5-O6-C7	114.6
O6-C7-C8	106.5
O6-C7-O9	111.9
C8-C7-O9	112.9
C5-C10-C11	117.4
C10-C11-Cl12	111.8